Computed bond dissociation enthalpies (gas phase, 298.15 K, machine-learned potential, ±0.02 eV)

C=CCC(C)CCC

| bond | radicals formed | bond dissociation enthalpy (eV) |
| --- | --- | --- |
| C-H | [CH]=CCC(C)CCC + hydrogen atom, [H] | 4.818 |
| C-H | C=[C]CC(C)CCC + hydrogen atom, [H] | 4.659 |
| C-H | [CH2]C(CC=C)CCC + hydrogen atom, [H] | 4.405 |
| C-H | [CH2]CCC(C)CC=C + hydrogen atom, [H] | 4.396 |
| C-C | vinyl radical, [CH]=C + [CH2]C(C)CCC | 4.357 |
| C-H | C=CCC(C)[CH]CC + hydrogen atom, [H] | 4.295 |
| C-H | C=CCC(C)C[CH]C + hydrogen atom, [H] | 4.264 |
| C-H | C=CC[C](C)CCC + hydrogen atom, [H] | 4.210 |
| C-C | [CH2]CC(C)CC=C + methyl radical, [CH3] | 3.867 |
| C-C | C=CC[CH]CCC + methyl radical, [CH3] | 3.834 |
| C-C | [CH2]C(C)CC=C + ethyl radical, [CH2]C | 3.824 |
| C-C | C=CC[CH]C + [CH2]CC | 3.799 |
| C-H | C=C[CH]C(C)CCC + hydrogen atom, [H] | 3.664 |
| C-C | allyl radical, [CH2]C=C + C[CH]CCC | 3.166 |

C=CCC(C)CCN

| bond | radicals formed | bond dissociation enthalpy (eV) |
| --- | --- | --- |
| C-H | [CH]=CCC(C)CCN + hydrogen atom, [H] | 4.816 |
| C-H | C=[C]CC(C)CCN + hydrogen atom, [H] | 4.648 |
| C-H | [CH2]C(CC=C)CCN + hydrogen atom, [H] | 4.406 |
| C-C | vinyl radical, [CH]=C + [CH2]C(C)CCN | 4.363 |
| N-H | C=CCC(C)CC[NH] + hydrogen atom, [H] | 4.307 |
| C-H | C=CCC(C)[CH]CN + hydrogen atom, [H] | 4.299 |
| C-H | C=CC[C](C)CCN + hydrogen atom, [H] | 4.193 |
| C-H | C=CCC(C)C[CH]N + hydrogen atom, [H] | 3.964 |
| C-C | C=CC[CH]CCN + methyl radical, [CH3] | 3.838 |
| C-C | C=CC[CH]C + [CH2]CN | 3.813 |
| C-H | C=C[CH]C(C)CCN + hydrogen atom, [H] | 3.722 |
| C-N | [CH2]CC(C)CC=C + amino radical, [NH2] | 3.696 |
| C-C | [CH2]C(C)CC=C + [CH2]N | 3.540 |
| C-C | allyl radical, [CH2]C=C + C[CH]CCN | 3.157 |

C=CCC(C)CCl

| bond | radicals formed | bond dissociation enthalpy (eV) |
| --- | --- | --- |
| C-H | [CH]=CCC(C)CCl + hydrogen atom, [H] | 4.836 |
| C-H | C=[C]CC(C)CCl + hydrogen atom, [H] | 4.667 |
| C-H | [CH2]C(CCl)CC=C + hydrogen atom, [H] | 4.429 |
| C-C | vinyl radical, [CH]=C + [CH2]C(C)CCl | 4.385 |
| C-H | C=CCC(C)[CH]Cl + hydrogen atom, [H] | 4.254 |
| C-H | C=CC[C](C)CCl + hydrogen atom, [H] | 4.145 |
| C-C | C=CC[CH]C + [CH2]Cl | 3.835 |
| C-C | C=CC[CH]CCl + methyl radical, [CH3] | 3.828 |
| C-H | C=C[CH]C(C)CCl + hydrogen atom, [H] | 3.726 |
| C-Cl | [CH2]C(C)CC=C + chlorine atom, [Cl] | 3.722 |
| C-C | allyl radical, [CH2]C=C + C[CH]CCl | 3.163 |

C=CCC(C)CNC(C)=O

| bond | radicals formed | bond dissociation enthalpy (eV) |
| --- | --- | --- |
| C-H | [CH]=CCC(C)CNC(C)=O + hydrogen atom, [H] | 4.832 |
| C-H | C=[C]CC(C)CNC(C)=O + hydrogen atom, [H] | 4.655 |
| N-H | C=CCC(C)C[N]C(C)=O + hydrogen atom, [H] | 4.629 |
| C-H | [CH2]C(CC=C)CNC(C)=O + hydrogen atom, [H] | 4.412 |
| C-C | vinyl radical, [CH]=C + [CH2]C(C)CNC(C)=O | 4.370 |
| C-H | [CH2]C(=O)NCC(C)CC=C + hydrogen atom, [H] | 4.280 |
| C-H | C=CC[C](C)CNC(C)=O + hydrogen atom, [H] | 4.218 |
| C-N | [CH2]C(C)CC=C + CC([NH])=O | 4.184 |
| C-N | C=CCC(C)C[NH] + acetyl radical, C[C]=O | 4.174 |
| C-H | C=CCC(C)[CH]NC(C)=O + hydrogen atom, [H] | 4.041 |
| C-C | C=CC[CH]CNC(C)=O + methyl radical, [CH3] | 3.872 |
| C-C | C=CCC(C)CN[C]=O + methyl radical, [CH3] | 3.829 |
| C-H | C=C[CH]C(C)CNC(C)=O + hydrogen atom, [H] | 3.674 |
| C-C | C=CC[CH]C + [CH2]NC(C)=O | 3.597 |
| C-C | allyl radical, [CH2]C=C + C[CH]CNC(C)=O | 3.231 |

C=CCC(C)COC(C)=O

| bond | radicals formed | bond dissociation enthalpy (eV) |
| --- | --- | --- |
| C-H | [CH]=CCC(C)COC(C)=O + hydrogen atom, [H] | 4.824 |
| C-H | C=[C]CC(C)COC(C)=O + hydrogen atom, [H] | 4.662 |
| C-H | [CH2]C(CC=C)COC(C)=O + hydrogen atom, [H] | 4.436 |
| C-C | vinyl radical, [CH]=C + [CH2]C(C)COC(C)=O | 4.367 |
| C-O | C=CCC(C)C[O] + acetyl radical, C[C]=O | 4.324 |
| C-H | [CH2]C(=O)OCC(C)CC=C + hydrogen atom, [H] | 4.270 |
| C-H | C=CCC(C)[CH]OC(C)=O + hydrogen atom, [H] | 4.265 |
| C-H | C=CC[C](C)COC(C)=O + hydrogen atom, [H] | 4.238 |
| C-C | C=CCC(C)CO[C]=O + methyl radical, [CH3] | 4.080 |
| C-C | C=CC[CH]COC(C)=O + methyl radical, [CH3] | 3.894 |
| C-O | [CH2]C(C)CC=C + CC([O])=O | 3.885 |
| C-C | C=CC[CH]C + [CH2]OC(C)=O | 3.851 |
| C-H | C=C[CH]C(C)COC(C)=O + hydrogen atom, [H] | 3.677 |
| C-C | allyl radical, [CH2]C=C + C[CH]COC(C)=O | 3.222 |

C=CCC(C)C[N+](=O)[O-]

| bond | radicals formed | bond dissociation enthalpy (eV) |
| --- | --- | --- |
| C-H | [CH]=CCC(C)C[N+](=O)[O-] + hydrogen atom, [H] | 4.853 |
| C-H | C=[C]CC(C)C[N+](=O)[O-] + hydrogen atom, [H] | 4.678 |
| C-H | [CH2]C(CC=C)C[N+](=O)[O-] + hydrogen atom, [H] | 4.438 |
| C-C | vinyl radical, [CH]=C + [CH2]C(C)C[N+](=O)[O-] | 4.386 |
| C-H | C=CCC(C)[CH][N+](=O)[O-] + hydrogen atom, [H] | 4.216 |
| C-H | C=CC[C](C)C[N+](=O)[O-] + hydrogen atom, [H] | 4.194 |
| C-C | C=CC[CH]C + [CH2][N+](=O)[O-] | 3.925 |
| C-C | C=CC[CH]C[N+](=O)[O-] + methyl radical, [CH3] | 3.876 |
| C-H | C=C[CH]C(C)C[N+](=O)[O-] + hydrogen atom, [H] | 3.723 |
| C-C | allyl radical, [CH2]C=C + C[CH]C[N+](=O)[O-] | 3.218 |
| C-N | [CH2]C(C)CC=C + O=[N+][O-] | 2.729 |

CC(=O)CC(C)CBr

| bond | radicals formed | bond dissociation enthalpy (eV) |
| --- | --- | --- |
| C-H | [CH2]C(CBr)CC(C)=O + hydrogen atom, [H] | 4.431 |
| C-H | CC(=O)CC(C)[CH]Br + hydrogen atom, [H] | 4.316 |
| C-H | [CH2]C(=O)CC(C)CBr + hydrogen atom, [H] | 4.184 |
| C-H | C[C](CBr)CC(C)=O + hydrogen atom, [H] | 4.088 |
| C-H | CC(=O)[CH]C(C)CBr + hydrogen atom, [H] | 4.037 |
| C-C | C[CH]CC(C)=O + [CH2]Br | 3.901 |
| C-C | CC(=O)C[CH]CBr + methyl radical, [CH3] | 3.795 |
| C-C | methyl radical, [CH3] + CC(CBr)C[C]=O | 3.701 |
| C-C | acetyl radical, C[C]=O + [CH2]C(C)CBr | 3.683 |
| C-C | [CH2]C(C)=O + C[CH]CBr | 3.498 |
| C-Br | [CH2]C(C)CC(C)=O + bromine atom, [Br] | 3.152 |

CC(=O)CC(C)CC#N

| bond | radicals formed | bond dissociation enthalpy (eV) |
| --- | --- | --- |
| C-C | [CH2]C(C)CC(C)=O + [C]#N | 5.336 |
| C-H | [CH2]C(CC#N)CC(C)=O + hydrogen atom, [H] | 4.442 |
| C-H | C[C](CC#N)CC(C)=O + hydrogen atom, [H] | 4.248 |
| C-H | [CH2]C(=O)CC(C)CC#N + hydrogen atom, [H] | 4.182 |
| C-H | CC(=O)CC(C)[CH]C#N + hydrogen atom, [H] | 4.084 |
| C-H | CC(=O)[CH]C(C)CC#N + hydrogen atom, [H] | 4.051 |
| C-C | CC(=O)C[CH]CC#N + methyl radical, [CH3] | 3.926 |
| C-C | methyl radical, [CH3] + CC(C[C]=O)CC#N | 3.718 |
| C-C | [CH2]C(C)=O + C[CH]CC#N | 3.709 |
| C-C | acetyl radical, C[C]=O + [CH2]C(C)CC#N | 3.699 |
| C-C | C[CH]CC(C)=O + [CH2]C#N | 3.639 |